**Conformers, computed (gas phase, atoms numbered as in the SMILES, hydrogens last, ±0.4 kJ/mol)**

CN(C)/C=C/C=C/C=C\c1ccco1

conformer: shape | relative energy (kJ/mol)
- 1: C1-N2-C4-C5 9°; C4-C5-C6-C7 -179°; C6-C7-C8-C9 -179°; C8-C9-C10-C11 -180° | 0.00
- 2: C1-N2-C4-C5 9°; C4-C5-C6-C7 -179°; C6-C7-C8-C9 176°; C8-C9-C10-C11 -22° | 3.57
- 3: C1-N2-C4-C5 147°; C4-C5-C6-C7 -25°; C6-C7-C8-C9 -180°; C8-C9-C10-C11 -179° | 11.72
- 4: C1-N2-C4-C5 149°; C4-C5-C6-C7 -25°; C6-C7-C8-C9 -175°; C8-C9-C10-C11 20° | 15.67

CN(C)/C=C/C=C\C=C/c1ccco1

- 1: C1-N2-C4-C5 -150°; C4-C5-C6-C7 -180°; C6-C7-C8-C9 180°; C8-C9-C10-C11 179° | 0.00
- 2: C1-N2-C4-C5 -8°; C4-C5-C6-C7 -178°; C6-C7-C8-C9 -171°; C8-C9-C10-C11 22° | 2.28
- 3: C1-N2-C4-C5 6°; C4-C5-C6-C7 -36°; C6-C7-C8-C9 170°; C8-C9-C10-C11 178° | 12.37

CN(C)/C=C/C=C/C=C/c1ccncc1

- 1: C1-N2-C4-C5 -9°; C4-C5-C6-C7 180°; C6-C7-C8-C9 -179°; C8-C9-C10-C11 3° | 0.00
- 2: C1-N2-C4-C5 150°; C4-C5-C6-C7 -23°; C6-C7-C8-C9 -179°; C8-C9-C10-C11 -178° | 12.18
- 3: C1-N2-C4-C5 -9°; C4-C5-C6-C7 179°; C6-C7-C8-C9 12°; C8-C9-C10-C11 -7° | 14.76

CN(C)/C=C/C=C/C=C\c1ccncc1

- 1: C1-N2-C4-C5 152°; C4-C5-C6-C7 -180°; C6-C7-C8-C9 177°; C8-C9-C10-C11 145° | 0.00
- 2: C1-N2-C4-C5 -8°; C4-C5-C6-C7 -179°; C6-C7-C8-C9 178°; C8-C9-C10-C11 143° | 0.05
- 3: C1-N2-C4-C5 7°; C4-C5-C6-C7 -23°; C6-C7-C8-C9 178°; C8-C9-C10-C11 -39° | 11.48
- 4: C1-N2-C4-C5 152°; C4-C5-C6-C7 -179°; C6-C7-C8-C9 -33°; C8-C9-C10-C11 -43° | 16.27

CN(C)/C=C/C=C\C=C\c1ccncc1

- 1: C1-N2-C4-C5 -8°; C4-C5-C6-C7 -180°; C6-C7-C8-C9 180°; C8-C9-C10-C11 -178° | 0.00
- 2: C1-N2-C4-C5 151°; C4-C5-C6-C7 177°; C6-C7-C8-C9 -33°; C8-C9-C10-C11 167° | 13.82
- 3: C1-N2-C4-C5 -152°; C4-C5-C6-C7 179°; C6-C7-C8-C9 -34°; C8-C9-C10-C11 165° | 14.09

COC(=O)/C=C/C=C/C=C/B(O)O

- 1: C1-O2-C3-O4 0°; O2-C3-C5-C6 180°; C5-C6-C7-C8 180°; C7-C8-C9-C10 -180°; C9-C10-B11-O12 -179° | 0.00
- 2: C1-O2-C3-O4 0°; O2-C3-C5-C6 1°; C5-C6-C7-C8 -179°; C7-C8-C9-C10 -179°; C9-C10-B11-O12 6° | 5.13
- 3: C1-O2-C3-O4 0°; O2-C3-C5-C6 3°; C5-C6-C7-C8 -18°; C7-C8-C9-C10 180°; C9-C10-B11-O12 -180° | 26.14